Distorted molecules, calculated positions (Å) and forces (eV/Å, ±0.009). Atoms in the order of the SMILES, hydrogens last

# O=C(/C=C/[C@@H](O)CCO)C(F)(F)F

Energy above the relaxed shape: 3.751 eV

Positions:
O1 -0.312 2.411 1.862
C2 -0.541 1.246 2.144
C3 0.075 0.104 1.278
C4 0.769 0.621 0.230
C5 1.420 -0.410 -0.646
O6 1.394 -1.893 -0.269
C7 1.229 -0.190 -2.142
C8 -0.334 -0.349 -2.397
O9 -0.759 -1.620 -2.068
C10 -1.444 0.759 3.196
F11 -0.786 0.122 3.908
F12 -2.393 -0.004 2.826
F13 -2.009 1.814 3.910
H14 -0.089 -0.887 1.706
H15 0.961 1.589 -0.042
H16 2.588 -0.317 -0.531
H17 0.536 -2.098 -0.595
H18 1.539 0.645 -2.326
H19 1.622 -0.931 -2.695
H20 -0.812 0.457 -1.720
H21 -0.568 -0.087 -3.490
H22 -1.735 -1.709 -2.042

Forces:
O1 -0.542 -0.885 1.072
C2 1.272 0.903 -4.314
C3 -0.546 3.567 1.449
C4 -0.499 -6.341 0.897
C5 5.015 -1.916 -0.045
O6 -0.183 3.278 -0.022
C7 -7.621 -7.939 4.320
C8 0.303 3.667 -0.831
O9 -0.788 -1.344 0.501
C10 -5.075 7.790 -3.181
F11 7.560 -6.519 8.753
F12 -3.332 -1.339 -2.245
F13 0.307 -0.669 -0.728
H14 0.517 0.005 -1.135
H15 -0.105 2.431 -0.082
H16 -1.924 0.487 0.107
H17 -1.223 -0.983 -0.405
H18 3.171 9.307 -2.582
H19 2.091 -2.411 -1.686
H20 0.299 -1.175 -1.113
H21 0.207 -0.353 1.424
H22 1.096 0.440 -0.154

# C#CCc1cc(F)no1

Energy above the relaxed shape: 0.246 eV

Positions:
C1 0.849 -2.315 -1.590
C2 0.730 -1.726 -0.538
C3 0.630 -1.066 0.734
C4 -0.069 0.306 0.586
C5 -0.532 0.972 -0.476
C6 -0.992 2.146 0.092
F7 -1.566 3.152 -0.490
N8 -0.782 2.247 1.427
O9 -0.173 0.993 1.684
H10 0.895 -2.842 -2.502
H11 0.056 -1.653 1.418
H12 1.590 -0.894 1.157
H13 -0.616 0.680 -1.514

Forces:
C1 -0.237 0.576 0.979
C2 0.300 -0.926 -1.324
C3 -1.284 1.776 -0.501
C4 1.478 -2.480 -0.124
C5 -0.603 -0.147 -1.784
C6 0.318 1.038 3.195
F7 -0.348 0.508 -0.664
N8 -0.133 -0.963 -2.257
O9 -0.259 1.120 1.520
H10 0.073 -0.127 -0.281
H11 -0.341 -0.423 0.512
H12 0.869 0.109 0.399
H13 0.165 -0.061 0.330

# SCC=C=CCl

Energy above the relaxed shape: 0.930 eV

Positions:
S1 -1.969 -1.422 1.077
C2 -1.172 -0.707 -0.331
C3 0.298 -0.511 -0.125
C4 0.870 0.714 0.042
C5 1.545 1.738 0.124
Cl6 2.182 2.780 -1.126
H7 -1.353 -2.629 0.897
H8 -1.659 0.325 -0.471
H9 -1.304 -1.148 -1.196
H10 0.857 -1.363 -0.038
H11 1.743 2.268 1.132

Forces:
S1 0.042 -1.333 0.127
C2 0.496 5.061 3.151
C3 -0.553 4.469 0.376
C4 -3.408 -7.241 -1.416
C5 3.088 6.250 2.903
Cl6 -0.080 -0.450 -0.283
H7 -0.458 0.493 0.365
H8 0.681 -1.389 0.349
H9 -1.033 -2.808 -4.058
H10 1.619 -1.951 0.122
H11 -0.392 -1.102 -1.635